**Tautomeric equilibria, computed (isolated molecules, 298.15 K, ±0.4 to 1 kcal/mol)**

tautomer A,tautomer B,ΔH (A to B) (kcal/mol),ΔG (A to B) (kcal/mol),B at equilibrium (%)
CN(C)c1nc(=N)cc([N+](=O)[O-])[nH]1,CN(C)c1nc(N)cc([N+](=O)[O-])n1,-20.6,-20.9,>99
CN(C)c1nc([N+](=O)[O-])cc(=N)[nH]1,CN(C)c1nc(N)cc([N+](=O)[O-])n1,-15.0,-15.2,>99
C=Cc1cccc2c(CN=c3nco[nH]3)cccc12,C=Cc1cccc2c(CNc3ncon3)cccc12,-20.6,-21.0,>99
O=C(C=C1c2cnc(=O)[nH]c2C=CC1C(=O)O)c1ccccc1,O=C(Cc1c(C(=O)O)ccc2nc(O)ncc12)c1ccccc1,-20.6,-21.0,>99
O=C(Cc1c(C(=O)O)ccc2nc(=O)[nH]cc12)c1ccccc1,O=C(Cc1c(C(=O)O)ccc2nc(O)ncc12)c1ccccc1,-6.9,-7.5,>99
O=C(C=c1c(C(=O)O)ccc2c1=CNC(O)=N2)c1ccccc1,O=C(Cc1c(C(=O)O)ccc2nc(O)ncc12)c1ccccc1,-25.5,-25.5,>99
O=C(C=C1c2c[nH]c(=O)nc2C=CC1C(=O)O)c1ccccc1,O=C(Cc1c(C(=O)O)ccc2nc(O)ncc12)c1ccccc1,-21.2,-21.4,>99
OC=C1CCC(C(F)(F)F)C(Br)C1,O=CC1CCC(C(F)(F)F)C(Br)C1,-7.7,-7.6,>99
OC1=C(C2CO2)CC1,O=C1CCC1C1CO1,-11.7,-11.9,>99
OC1=CCC1C1CO1,O=C1CCC1C1CO1,-13.1,-13.8,>99
[O-][N+](O)=C1CC=CCC1,O=[N+]([O-])C1CC=CCC1,-11.5,-11.2,>99